Bond lengths and angles (computed, gas phase, atoms numbered as in the SMILES, hydrogens last)

**CCC[C@H](Br)CN**

bond: length (Å)
C1-C2: 1.522
C2-C3: 1.521
C3-C4: 1.515
C4-Br5: 1.966
C4-C6: 1.523
C6-N7: 1.450

angle: value (degrees)
C1-C2-C3: 111.8
C2-C3-C4: 114.9
C3-C4-Br5: 109.9
C3-C4-C6: 112.7
Br5-C4-C6: 108.7
C4-C6-N7: 117.2

**CCC[C@H](C)CN**

bond: length (Å)
C1-C2: 1.522
C2-C3: 1.523
C3-C4: 1.527
C4-C5: 1.523
C4-C6: 1.531
C6-N7: 1.458

angle: value (degrees)
C1-C2-C3: 112.0
C2-C3-C4: 114.9
C3-C4-C5: 111.9
C3-C4-C6: 109.4
C5-C4-C6: 111.3
C4-C6-N7: 117.1

**CCC[C@H](CN)[C@H]1CO1**

bond: length (Å)
C1-C2: 1.522
C2-C3: 1.523
C3-C4: 1.528
C4-C5: 1.528
C5-N6: 1.464
C4-C7: 1.504
C7-C8: 1.460
C8-O9: 1.431
O9-C7: 1.433

angle: value (degrees)
C1-C2-C3: 112.0
C2-C3-C4: 114.4
C3-C4-C5: 113.3
C3-C4-C7: 109.8
C5-C4-C7: 110.5
C4-C5-N6: 111.1
C4-C7-C8: 121.4
C4-C7-O9: 115.6
C8-C7-O9: 59.3
C7-C8-O9: 59.4
C8-O9-C7: 61.3

**CCC[C@H](CN)[C@@H]1CO1**

bond: length (Å)
C1-C2: 1.522
C2-C3: 1.524
C3-C4: 1.529
C4-C5: 1.533
C5-N6: 1.457
C4-C7: 1.503
C7-C8: 1.461
C8-O9: 1.430
O9-C7: 1.436

angle: value (degrees)
C1-C2-C3: 111.9
C2-C3-C4: 114.9
C3-C4-C5: 110.1
C3-C4-C7: 110.5
C5-C4-C7: 110.5
C4-C5-N6: 116.8
C4-C7-C8: 123.0
C4-C7-O9: 117.2
C8-C7-O9: 59.1
C7-C8-O9: 59.6
C8-O9-C7: 61.3

**CCC[C@H](CN)SC**

bond: length (Å)
C1-C2: 1.522
C2-C3: 1.521
C3-C4: 1.524
C4-C5: 1.522
C5-N6: 1.456
C4-S7: 1.822
S7-C8: 1.802

angle: value (degrees)
C1-C2-C3: 111.9
C2-C3-C4: 115.0
C3-C4-C5: 111.3
C3-C4-S7: 113.7
C5-C4-S7: 111.6
C4-C5-N6: 110.8
C4-S7-C8: 101.5

**CCC[C@H](CN)c1ccc(C(F)(F)F)cc1**

bond: length (Å)
C1-C2: 1.521
C2-C3: 1.522
C3-C4: 1.529
C4-C5: 1.527
C5-N6: 1.459
C4-C7: 1.511
C7:C8: 1.393
C8:C9: 1.390
C9:C10: 1.389
C10-C11: 1.498
C11-F12: 1.338
C11-F13: 1.338
C11-F14: 1.342
C10:C15: 1.392
C15:C16: 1.387
C16:C7: 1.398

angle: value (degrees)
C1-C2-C3: 112.2
C2-C3-C4: 113.5
C3-C4-C5: 110.9
C3-C4-C7: 112.1
C5-C4-C7: 110.7
C4-C5-N6: 110.4
C4-C7-C8: 120.8
C4-C7-C16: 120.9
C8-C7-C16: 118.4
C7-C8-C9: 121.2
C8-C9-C10: 119.6
C9-C10-C11: 120.1
C9-C10-C15: 120.1
C11-C10-C15: 119.8